Tautomers, calculated (gas phase, 298.15 K, machine-learned potential, ±0.5 kcal/mol)

tautomer A	tautomer B	ΔH (A to B) (kcal/mol)	ΔG (A to B) (kcal/mol)
CC(=O)OCCC(C)CN	C=C(O)OCCC(C)CN	25.9	25.6
CC(=O)OCCC(C)CO	C=C(O)OCCC(C)CO	26.8	28.0
CC(=O)OCCC(C)Cl	C=C(O)OCCC(C)Cl	25.8	26.2
CC(=O)OCCC(C)F	C=C(O)OCCC(C)F	25.8	26.3
CC(=O)OCCC(C)N	C=C(O)OCCC(C)N	25.5	26.7
CC(=O)OCCC(C)N(C)C	C=C(O)OCCC(C)N(C)C	26.5	27.1
CC(=O)OCCC(C)OC(C)=O	C=C(O)OCCC(C)OC(C)=O	26.9	26.4
CC(=O)OCCC(C)OC(C)=O	C=C(O)OC(C)CCOC(C)=O	26.6	27.3
CC(=O)OCCC(C)OC(C)=O	C=C(O)OCCC(C)OC(=C)O	53.5	55.1
CC(=O)OCCC(C)S	C=C(O)OCCC(C)S	26.9	26.7